A distorted molecule: calculated positions (Å), relaxed positions (Å), forces (kcal/mol/Å, ±0.2) and work on the way back, half of force times distance (kcal/mol); atoms in the order of the SMILES, hydrogens last

CC(C)C(=O)/C=C\[C@H](O)P(C)C:

29
positions, relaxed positions, forces, work
C -0.316 2.010 3.110 -0.318 1.998 2.991 -21.2 58.1 -76.2 4.2
C -1.195 1.461 1.942 -1.283 1.537 1.913 -64.2 81.8 28.1 5.5
C -2.484 0.833 2.540 -2.475 0.782 2.514 108.4 31.8 -15.4 -0.1
C -0.577 0.708 0.899 -0.604 0.633 0.904 126.6 -139.8 3.8 3.5
O 0.598 0.118 1.160 0.493 0.147 1.142 -95.9 63.1 -27.3 6.2
C -1.337 0.341 -0.331 -1.354 0.404 -0.348 -16.8 43.2 -30.2 1.8
C -1.143 -0.453 -1.425 -1.104 -0.468 -1.344 274.1 4.8 335.1 18.9
C -0.063 -1.481 -1.590 -0.051 -1.509 -1.522 68.5 49.1 68.9 2.1
O 0.607 -2.071 -0.386 0.527 -2.040 -0.365 -25.1 14.6 -33.6 0.9
P 1.207 -0.791 -2.848 1.161 -0.842 -2.811 11.0 -17.7 -2.6 0.2
C 2.357 0.346 -1.752 2.136 0.284 -1.740 -171.1 -41.1 34.2 20.4
C 2.263 -2.329 -2.942 2.289 -2.287 -2.839 67.8 54.2 12.8 2.7
H -0.791 2.797 3.752 -0.829 2.657 3.692 3.2 -32.5 -8.4 2.5
H 0.538 2.483 2.638 0.529 2.532 2.563 5.5 8.5 -0.8 0.2
H 0.086 1.156 3.467 0.075 1.144 3.540 24.3 -56.2 56.7 2.3
H -1.667 2.249 1.311 -1.668 2.399 1.363 10.4 12.6 14.5 1.3
H -3.075 0.553 1.832 -3.185 0.466 1.751 -90.2 -32.1 -100.9 10.4
H -2.220 -0.004 2.998 -2.127 -0.105 3.044 30.3 -89.0 51.1 7.1
H -2.949 1.383 3.227 -2.997 1.421 3.225 -37.4 64.5 54.9 2.1
H -2.140 1.066 -0.540 -2.212 1.053 -0.478 -1.1 -9.0 12.2 0.5
H -1.690 -0.505 -2.077 -1.766 -0.400 -2.202 -248.0 -2.8 -283.7 27.0
H -0.564 -2.265 -1.991 -0.526 -2.348 -2.041 -22.8 -63.2 -37.5 3.1
H 0.883 -1.379 0.246 0.717 -1.299 0.235 -11.8 4.4 -11.7 1.2
H 3.060 0.558 -2.431 2.992 0.645 -2.311 65.4 35.5 -37.8 -2.9
H 2.440 -0.209 -0.854 2.493 -0.214 -0.839 33.5 -11.9 15.8 1.0
H 1.444 0.997 -1.470 1.530 1.144 -1.459 50.5 8.1 -17.6 2.7
H 1.867 -3.225 -3.296 1.820 -3.111 -3.377 -19.0 -27.2 -18.4 -0.4
H 2.673 -2.473 -1.965 2.536 -2.608 -1.828 -13.9 -12.1 28.2 3.7
H 3.315 -2.128 -3.363 3.199 -2.012 -3.371 -41.1 0.3 -14.3 2.5

Sum of the work: 130.4 kcal/mol. Energy above the relaxed shape: 124.0 kcal/mol